# Computed proton affinities (isolated molecules, 298.15 K, ±2 kJ/mol)

## CC(=O)N1CCN(C#N)CC1

ion formed: atom; proton affinity (kJ/mol)
CC(=[OH+])N1CCN(C#N)CC1: O; 880
CC(=O)N1CCN(C#[NH+])CC1: N; 854
CC(=O)N1CC[NH+](C#N)CC1: N; 791

## CC(=O)N1CCN(C(C)(C)C)CC1

CC(=O)N1CC[NH+](C(C)(C)C)CC1: N; 967
CC(=[OH+])N1CCN(C(C)(C)C)CC1: O; 932